# Computed electron affinities of radicals (isolated molecules, 298.15 K, machine-learned potential, ±0.02 eV)

radical: anion, electron affinity (eV)
CC(=O)NC#CCC[NH]: CC(=O)NC#CCC[NH-], 1.147
[CH2]C(=O)NC#CCc1ccco1: [CH2-]C(=O)NC#CCc1ccco1, 1.952
[CH2]C(=O)NCC#CCO: [CH2-]C(=O)NCC#CCO, 1.988
[CH2]C(=O)OCC#CCCl: [CH2-]C(=O)OCC#CCCl, 2.013
[CH2]C(=O)OCC#COc1ccccc1: [CH2-]C(=O)OCC#COc1ccccc1, 2.058
[CH2]C(=O)NC#CCCN: [CH2-]C(=O)NC#CCCN, 2.061
[CH2]C(=O)OCC#CCC#N: [CH2-]C(=O)OCC#CCC#N, 2.099
[CH2]C(=O)OCC#CC(F)F: [CH2-]C(=O)OCC#CC(F)F, 2.151
CC(=O)OCC#C[CH]C#N: CC(=O)OCC#C[CH-]C#N, 2.338
CC(=O)NCC#CC[O]: CC(=O)NCC#CC[O-], 2.606
[CH2]C(=O)OC#CCc1ccncc1: [CH2-]C(=O)OC#CCc1ccncc1, 2.690
CC(=O)[N]C#CCCN: CC(=O)[N-]C#CCCN, 2.844
CC(=O)[N]C#CCc1ccco1: CC(=O)[N-]C#CCc1ccco1, 2.916
CC(=O)[N]CC#CCO: CC(=O)[N-]CC#CCO, 3.018